# Electron affinities of radicals (calculated, isolated molecules, 298.15 K, ±0.4 kcal/mol)

| radical | anion | electron affinity (kcal/mol) |
| --- | --- | --- |
| [CH2]C(=O)C=CCF | [CH2-]C(=O)C=CCF | 50.7 |